## Isomers, computed (isolated molecules, 298.15 K)

### C3H9NO2S (±1.4 kJ/mol)

isomer,enthalpy above the lowest of these (kJ/mol)
CCNS(C)(=O)=O,0.0
CCS(=O)(=O)NC,4.3

### C12H14N4O2S (±3 kJ/mol)

isomer,enthalpy above the lowest of these (kJ/mol)
CC(C)CCc1ncncc1C(=O)Oc1ncsn1,0.0
O[C@@H]1CC[C@H](S)c2c1ccnc2COc1nnc[nH]1,70.3
c1cnc2nnc(OCOC[C@@H]3NCCS3)cc2c1,184.8

### C12H20OSi (±3 kJ/mol)

isomer,enthalpy above the lowest of these (kJ/mol)
C[Si](C)(C)C[C@@H](CO)c1ccccc1,0.0
COc1ccc(CC[Si](C)(C)C)cc1,33.6
C[Si](C)(C)COCCc1ccccc1,53.8

### C11H18O (±0.9 kJ/mol)

isomer,enthalpy above the lowest of these (kJ/mol)
C1C[C@@H](C2CC2)O[C@@H](C2CC2)C1,0.0
C1C[C@@H](C2CC2)O[C@H](C2CC2)C1,8.8

### C11H15N3O (±1 kJ/mol)

isomer,enthalpy above the lowest of these (kJ/mol)
O/N=C/N(c1ccccc1)[C@@H]1CCCN1,0.0
O/N=C\N(c1ccccc1)[C@@H]1CCCN1,9.0

### C7H13NO4 (±0.9 kJ/mol)

isomer,enthalpy above the lowest of these (kJ/mol)
COC/C=N\OC(=O)CCCO,0.0
COC/C=N/OC(=O)CCCO,1.0

### C10H12N4O (±1 kJ/mol)

isomer,enthalpy above the lowest of these (kJ/mol)
O=C[C@@H]1CN[C@H]2Cc3ncnnc3[C@H]2C1,0.0
O=C[C@@H]1CN[C@@H]2Cc3ncnnc3[C@@H]2C1,6.9
O=C[C@@H]1CN[C@@H]2Cc3ncnnc3[C@H]2C1,7.9
O=C[C@@H]1CN[C@H]2Cc3ncnnc3[C@@H]2C1,8.0

### C4H6BF2N (±1.5 kJ/mol)

isomer,enthalpy above the lowest of these (kJ/mol)
N#CCBCC(F)F,0.0
N#CCCBC(F)F,57.1